Electron affinities of radicals, calculated (isolated molecules, 298.15 K, ±0.5 kcal/mol)

radical	anion	electron affinity (kcal/mol)
[NH]C(O)C(=O)NCF	[NH-]C(O)C(=O)NCF	45.1
N[C](O)C(=O)NCF	N[C-](O)C(=O)NCF	27.4
NC([O])C(=O)NCF	NC([O-])C(=O)NCF	67.6
NC(O)C(=O)[N]CF	NC(O)C(=O)[N-]CF	81.2